**Reaction enthalpies from bond strengths (computed, gas phase, 298.15 K, bond dissociation enthalpies in kcal/mol, from a machine-learned potential, ±0.5 kcal/mol)**

N#CC=CC(S)C=O + hydrogen peroxide, OO → water, O + N#CC=CC(S)C(=O)O
Broken: H-C in N#CC=CC(S)C=O 91.3, O-O in hydrogen peroxide, OO 50.1
Formed: H-O in water, O 118.6, C-O in N#CC=CC(S)C(=O)O 109.4
ΔH = 141.4 - 228.0 = -86.6 kcal/mol

NC(=O)C=CCC=O + hydrogen chloride, Cl → O=CCCl + C=CC(N)=O
Broken: C-C in NC(=O)C=CCC=O 94.0, Cl-H in hydrogen chloride, Cl 103.0
Formed: C-Cl in O=CCCl 74.6, C-H in C=CC(N)=O 110.9
ΔH = 197.0 - 185.5 = 11.5 kcal/mol